Calculated proton affinities (isolated molecules, 298.15 K, from a machine-learned potential, ±2 kJ/mol)

**COC(=O)c1ccc2ccc([N+](=O)[O-])cc2n1**

{"ion_formed": "COC(=O)c1ccc2ccc([N+](=O)[O-])cc2[nH+]1", "atom": "N", "proton_affinity_kj_per_mol": 923}
{"ion_formed": "COC(=[OH+])c1ccc2ccc([N+](=O)[O-])cc2n1", "atom": "O", "proton_affinity_kj_per_mol": 867}

**C=CCNC(=O)NCC(C)(C)C**

{"ion_formed": "C=CCNC(=[OH+])NCC(C)(C)C", "atom": "O", "proton_affinity_kj_per_mol": 937}

**CN(C#N)c1cnsn1**

{"ion_formed": "CN(C#N)c1cns[nH+]1", "atom": "N", "proton_affinity_kj_per_mol": 821}
{"ion_formed": "CN(C#N)c1c[nH+]sn1", "atom": "N", "proton_affinity_kj_per_mol": 817}
{"ion_formed": "CN(C#[NH+])c1cnsn1", "atom": "N", "proton_affinity_kj_per_mol": 815}
{"ion_formed": "C[NH+](C#N)c1cnsn1", "atom": "N", "proton_affinity_kj_per_mol": 726}

**O=C(O)OCCO**

{"ion_formed": "OCCOC(O)=[OH+]", "atom": "O", "proton_affinity_kj_per_mol": 847}
{"ion_formed": "O=C(O)[OH+]CCO", "atom": "O", "proton_affinity_kj_per_mol": 752}

**CC(=N)OC(C)=O**

{"ion_formed": "CC(=[NH2+])OC(C)=O", "atom": "N", "proton_affinity_kj_per_mol": 935}

**CCC1CCN(C(C)(C)C)C1**

{"ion_formed": "CCC1CC[NH+](C(C)(C)C)C1", "atom": "N", "proton_affinity_kj_per_mol": 998}

**CC(=O)NC=NC(=O)CB(O)O**

{"ion_formed": "CC(=O)NC=[NH+]C(=O)CB(O)O", "atom": "N", "proton_affinity_kj_per_mol": 935}
{"ion_formed": "CC(=O)NC=NC(=[OH+])CB(O)O", "atom": "O", "proton_affinity_kj_per_mol": 886}
{"ion_formed": "CC(=[OH+])NC=NC(=O)CB(O)O", "atom": "O", "proton_affinity_kj_per_mol": 837}